**Geometry (computed, gas phase, Å, at the energy minimum)**

13
C4H5Cl2NO
Cl -0.962 2.670 0.610
O -1.026 -2.500 -0.994
C -0.010 1.207 0.985
H 1.680 -1.190 -0.800
Cl 1.205 -1.571 1.460
C 0.832 -0.982 -0.156
C -0.518 -1.445 -0.750
H 0.848 1.087 -0.977
H -1.732 0.269 -1.310
H -0.595 0.607 1.674
C 0.271 0.463 -0.294
H 0.910 1.528 1.465
N -0.904 -0.143 -0.913

Structure: O=C1N[C@@H](CCl)[C@H]1Cl

14
C4H6ClNO2
H 0.350 -1.766 1.130
Cl -1.947 -1.860 1.595
N -0.698 -0.478 -1.023
H -1.500 -0.911 -1.452
H -0.137 -0.572 2.361
O 0.772 0.339 -2.688
C -0.387 -1.014 1.400
H 1.712 0.140 0.196
H -1.220 0.811 0.610
O 0.906 2.045 -0.007
C 0.824 0.659 -0.174
C 0.373 0.173 -1.567
C -0.501 0.040 0.334
H 1.453 2.394 -0.716

Structure: O=C1N[C@@H](CCl)[C@@H]1O

14
C4H6ClNO2
H -0.511 -2.041 -1.523
Cl -0.329 1.016 2.836
N -0.211 1.341 -0.343
O -1.112 0.678 -2.429
C -0.433 0.563 -1.444
H 1.566 0.687 0.661
C 0.504 -0.531 -0.895
C -0.137 -0.245 1.584
H 0.438 -1.056 2.021
H -1.129 -0.598 1.323
C 0.569 0.342 0.389
H -0.607 2.218 -0.046
O -0.063 -1.798 -0.708
H 1.457 -0.576 -1.424

Structure: O=C1N[C@@H](CCl)[C@H]1O

14
C4H6ClNOS
H -0.505 1.106 -1.936
S 1.606 -2.003 0.242
N -0.381 0.443 -1.188
H -0.552 -1.241 1.058
C 0.117 -0.991 0.237
Cl -0.192 3.118 0.589
C 0.370 0.531 0.063
H -1.305 1.163 1.255
H 0.279 1.341 2.052
O -1.062 -1.710 -1.884
H 1.420 0.783 -0.081
C -0.573 -0.909 -1.137
C -0.257 1.413 1.110
H 1.037 -3.043 -0.381

Structure: O=C1N[C@@H](CCl)[C@@H]1S

20
C8H8ClNO2
O 0.834 0.063 -1.816
H -1.147 -0.716 2.864
H 3.886 1.131 -1.328
O -0.265 1.921 2.192
H -3.109 -0.573 0.246
C 2.845 0.867 -1.269
C -2.358 -1.349 0.126
C -1.016 -0.878 0.616
C -0.568 0.933 1.582
C -0.571 0.523 0.092
C 1.942 1.115 -0.184
Cl -2.902 -2.756 1.081
C 2.125 0.232 -2.222
H -0.257 -1.648 0.481
H 2.362 -0.149 -3.198
C 0.745 0.608 -0.569
N -1.026 -0.298 1.956
H -1.352 1.022 -0.483
H 2.139 1.616 0.747
H -2.305 -1.663 -0.913

Structure: O=C1N[C@@H](CCl)[C@@H]1c1ccco1

23
C8H12FNO
H -1.678 0.763 -1.763
H 0.023 1.380 2.833
H -1.338 -0.682 -2.747
N -0.185 0.761 2.067
C 0.465 -0.458 1.590
C -1.079 0.847 1.035
H 0.563 -1.245 -1.248
O -1.924 1.655 0.750
H -0.670 -1.769 2.852
H 2.008 0.777 -1.251
C 0.282 0.911 -2.722
H -1.270 -1.264 0.461
H 0.861 0.315 -3.426
C 0.929 0.897 -1.319
C -0.897 0.102 -2.137
F 1.135 -1.391 3.652
H 0.061 1.877 -3.167
H 1.501 -0.301 1.285
C 0.039 -0.324 -0.982
C 0.360 -1.628 2.524
C -0.540 -0.453 0.406
H 0.625 1.771 -0.743
H 0.729 -2.538 2.050

Structure: O=C1N[C@@H](CF)[C@@H]1C1CCC1